**Tautomeric equilibria (calculated, gas phase, 298.15 K, from a machine-learned potential, ±0.4 kcal/mol)**

| tautomer A | tautomer B | ΔH (A to B) (kcal/mol) | ΔG (A to B) (kcal/mol) |
| --- | --- | --- | --- |
| NC(=O)CCCCS | N=C(O)CCCCS | 12.6 | 11.8 |
| NC(=O)CCCCS | NC(O)=CCCCS | 23.9 | 23.4 |